## Reaction enthalpies from bond strengths, computed (isolated molecules, 298.15 K, bond dissociation enthalpies in kcal/mol, ±0.6 kcal/mol)

CN(C)c1ccc(C(C)(C)C)cn1 + BrBr -> CC(C)(C)Br + CN(C)c1ccc(Br)cn1: ΔH -8.4 kcal/mol
  broken: C-C in CN(C)c1ccc(C(C)(C)C)cn1 100.0, Br-Br in BrBr 46.0
  formed: C-Br in CC(C)(C)Br 71.1, C-Br in CN(C)c1ccc(Br)cn1 83.3